Calculated forces (±0.009 eV/Å), one bond to hydrogen stretched or pressed. Atoms in the order of the SMILES, hydrogens last

molecule	bond	relaxed length (Å)	length (Å)	force on H, away from its neighbour (eV/Å)	energy above the relaxed shape (eV)
COc1ccc(/C=C/OCc2ccco2)cc1	C4–H21	1.079	1.402	-4.861	1.059
N#CCc1ccc(-c2ccc([N+](=O)[O-])cc2)cc1	C3–H19	1.092	1.310	-3.878	0.521
CC(=O)OOC[S@](C)=O	C6–H14	1.089	1.002	3.772	0.152
C=C(C)COC(=O)CCC(C)=O	C8–H21	1.090	1.310	-3.916	0.526
CS(=O)(=O)C[SiH2]O	C1–H9	1.086	1.413	-4.654	1.020
C=CO[C@H](C#N)/C=C\C=O	C4–H14	1.090	0.960	6.372	0.367
CCC#CC1CC1	C1–H8	1.090	1.416	-4.491	0.997
N#C[C@H](CCO)N=O	C3–H9	1.088	1.305	-3.977	0.529